Electron affinities of radicals, computed (gas phase, 298.15 K, machine-learned potential, ±0.02 eV)

radical: anion | electron affinity (eV)
- O=S1(=O)[CH]CC=C1CCO: O=S1(=O)[CH-]CC=C1CCO | 2.102
- [O]CCC1=CCCS1(=O)=O: O=S1(=O)CCC=C1CC[O-] | 2.406